Bond dissociation enthalpies of CCC1CCCC(C)C1 (calculated, isolated molecules, 298.15 K, from a machine-learned potential, ±0.5 kcal/mol)

bond  radicals formed           bond dissociation enthalpy (kcal/mol)
C-C   [CH3] + [CH2]C1CCCC(C)C1  89.4
C-C   [CH2]C + CC1C[CH]CCC1     87.7
C-C   CCC1C[CH]CCC1 + [CH3]     89.2
C-H   [CH2]CC1CCCC(C)C1 + [H]   100.8
C-H   C[CH]C1CCCC(C)C1 + [H]    98.6
C-H   CC[C]1CCCC(C)C1 + [H]     97.3
C-H   CCC1[CH]CCC(C)C1 + [H]    99.0
C-H   CCC1C[CH]CC(C)C1 + [H]    98.8
C-H   CCC1CC[CH]C(C)C1 + [H]    99.3
C-H   CCC1CCC[C](C)C1 + [H]     97.1
C-H   [CH2]C1CCCC(CC)C1 + [H]   101.7
C-H   CCC1[CH]C(C)CCC1 + [H]    99.2